Molecules relaxed and distorted: calculated positions (Å); atoms in the order of the SMILES, hydrogens last

O=C/C=N/CCc1ccccc1:

Relaxed:
atom x y z
O1 0.184 4.027 0.107
C2 0.138 3.174 0.961
C3 -0.725 1.972 0.848
N4 -0.704 1.126 1.795
C5 -1.509 -0.069 1.636
C6 -0.594 -1.269 1.362
C7 0.108 -1.143 0.039
C8 -0.557 -1.466 -1.144
C9 0.059 -1.292 -2.378
C10 1.354 -0.792 -2.445
C11 2.029 -0.470 -1.273
C12 1.407 -0.644 -0.041
H13 0.734 3.226 1.886
H14 -1.331 1.875 -0.056
H15 -2.235 0.031 0.821
H16 -2.048 -0.235 2.569
H17 0.132 -1.348 2.172
H18 -1.208 -2.170 1.374
H19 -1.566 -1.859 -1.098
H20 -0.471 -1.549 -3.284
H21 1.835 -0.655 -3.404
H22 3.037 -0.082 -1.317
H23 1.932 -0.386 0.870

786.4 kJ/mol higher:
atom x y z
O1 0.254 4.135 0.254
C2 0.221 3.264 0.878
C3 -0.631 2.167 0.958
N4 -0.688 1.188 1.812
C5 -1.716 -0.127 1.582
C6 -0.711 -1.222 1.252
C7 0.229 -1.163 0.011
C8 -0.543 -1.503 -1.212
C9 0.098 -1.170 -2.323
C10 1.523 -0.719 -2.442
C11 2.106 -0.534 -1.306
C12 1.670 -0.659 -0.058
H13 0.795 3.200 1.819
H14 -1.393 1.966 0.053
H15 -2.250 0.038 0.757
H16 -2.232 -0.233 2.650
H17 0.216 -1.453 2.313
H18 -1.147 -2.127 1.425
H19 -1.655 -1.919 -1.241
H20 -0.453 -1.541 -3.029
H21 1.793 -0.674 -3.438
H22 2.963 -0.245 -1.122
H23 1.913 -0.432 0.941

C#CCCOC(=O)OCC(F)(F)F:

Relaxed:
atom x y z
C1 0.112 1.069 -4.660
C2 0.119 0.543 -3.575
C3 0.076 -0.065 -2.249
C4 -1.197 0.344 -1.525
O5 -1.294 -0.329 -0.258
C6 -0.579 0.217 0.716
O7 0.104 1.201 0.643
O8 -0.771 -0.530 1.818
C9 -0.018 -0.139 2.950
C10 1.188 -1.041 3.089
F11 1.966 -0.994 2.007
F12 1.914 -0.654 4.141
F13 0.839 -2.312 3.278
H14 0.124 1.527 -5.618
H15 0.108 -1.151 -2.336
H16 0.941 0.253 -1.668
H17 -1.226 1.419 -1.370
H18 -2.077 0.024 -2.075
H19 0.322 0.889 2.862
H20 -0.647 -0.270 3.825

466.6 kJ/mol higher:
atom x y z
C1 0.140 1.098 -4.599
C2 0.146 0.424 -3.613
C3 0.085 -0.128 -2.372
C4 -1.116 0.274 -1.356
O5 -1.249 -0.396 -0.254
C6 -0.672 0.236 0.762
O7 0.044 1.351 0.701
O8 -0.820 -0.567 1.751
C9 -0.135 -0.206 2.976
C10 1.105 -0.958 3.031
F11 2.313 -1.052 2.173
F12 1.851 -0.548 4.119
F13 0.883 -2.240 3.325
H14 0.093 1.442 -5.637
H15 -0.008 -1.073 -2.365
H16 0.864 0.264 -1.791
H17 -1.147 1.412 -1.300
H18 -2.139 -0.026 -1.942
H19 0.235 0.900 2.737
H20 -0.473 -0.216 3.859

C#C[C@H](C=C)OC/C=C/CCl:

Relaxed:
atom x y z
C1 2.701 -1.569 -2.070
C2 1.944 -0.815 -1.512
C3 1.025 0.107 -0.824
C4 1.123 1.498 -1.374
C5 0.084 2.123 -1.919
O6 1.331 0.178 0.565
C7 0.930 -0.979 1.269
C8 -0.542 -1.004 1.565
C9 -1.355 0.035 1.375
C10 -2.811 -0.015 1.662
Cl11 -3.751 0.190 0.140
H12 3.365 -2.231 -2.567
H13 0.001 -0.256 -0.964
H14 2.092 1.971 -1.293
H15 -0.884 1.644 -1.993
H16 0.175 3.128 -2.307
H17 1.214 -1.881 0.716
H18 1.499 -0.982 2.199
H19 -0.937 -1.937 1.952
H20 -0.961 0.963 0.982
H21 -3.130 0.796 2.310
H22 -3.112 -0.966 2.089

1037.9 kJ/mol higher:
atom x y z
C1 2.739 -1.430 -1.992
C2 1.994 -0.854 -1.554
C3 1.017 0.158 -0.826
C4 1.057 1.502 -1.157
C5 0.072 1.867 -2.027
O6 1.303 0.306 0.540
C7 0.933 -1.068 1.170
C8 -0.306 -0.998 1.605
C9 -1.464 0.125 1.488
C10 -2.754 -0.062 1.677
Cl11 -3.780 0.116 0.005
H12 3.275 -2.188 -2.635
H13 -0.104 -0.382 -0.966
H14 2.071 2.020 -1.386
H15 -0.722 1.569 -2.068
H16 0.149 3.099 -2.316
H17 1.366 -1.858 0.823
H18 1.388 -1.065 2.210
H19 -0.907 -2.045 2.041
H20 -1.012 0.812 1.007
H21 -3.192 0.695 2.201
H22 -3.114 -1.038 1.980

CC(=O)O/C=C/C=C/C(=O)O:

Relaxed:
atom x y z
C1 -0.951 -1.499 3.983
C2 -0.243 -1.601 2.671
O3 0.505 -2.471 2.328
O4 -0.570 -0.533 1.879
C5 0.007 -0.481 0.636
C6 -0.274 0.540 -0.179
C7 0.314 0.626 -1.494
C8 0.066 1.629 -2.352
C9 0.664 1.718 -3.688
O10 0.451 2.615 -4.467
O11 1.492 0.690 -3.983
H12 -0.688 -2.349 4.600
H13 -2.026 -1.472 3.815
H14 -0.672 -0.571 4.476
H15 0.671 -1.298 0.396
H16 -0.954 1.315 0.148
H17 0.989 -0.166 -1.796
H18 -0.600 2.442 -2.100
H19 1.816 0.866 -4.875

25.4 kJ/mol higher:
atom x y z
C1 -0.967 -1.485 3.980
C2 -0.222 -1.597 2.663
O3 0.542 -2.435 2.311
O4 -0.585 -0.536 1.860
C5 -0.027 -0.453 0.631
C6 -0.221 0.537 -0.185
C7 0.317 0.617 -1.496
C8 0.065 1.638 -2.349
C9 0.654 1.698 -3.684
O10 0.429 2.612 -4.432
O11 1.505 0.707 -3.987
H12 -0.700 -2.358 4.607
H13 -1.996 -1.466 3.822
H14 -0.667 -0.560 4.479
H15 0.691 -1.255 0.415
H16 -0.935 1.328 0.161
H17 0.985 -0.165 -1.762
H18 -0.603 2.454 -2.070
H19 1.829 0.879 -4.850